**Computed reaction enthalpies from bond strengths (isolated molecules, 298.15 K, bond dissociation enthalpies in kJ/mol, ±2 kJ/mol)**

CSCCCC(C)(C)C + hydrogen fluoride (F) → CSCF + CCC(C)(C)C: ΔH 49 kJ/mol
  broken: C-C in CSCCCC(C)(C)C 338, F-H in hydrogen fluoride (F) 570
  formed: C-F in CSCF 438, C-H in CCC(C)(C)C 421